Calculated reaction energies (gas phase, 298.15 K, ±0.02 eV)

reaction: type | heat of reaction (eV) | Gibbs energy of reaction (eV)
Nc1ccoc1 + ClCl (chlorine) → Nc1cocc1Cl + Cl (hydrogen chloride): chlorination of the aromatic ring | -1.174 | -1.157
Nc1cocc1Cl + O[N+](=O)[O-] (nitric acid) → Nc1c(Cl)coc1[N+](=O)[O-] + O (water): nitration of the aromatic ring with nitric acid | -1.360 | -1.284
Nc1cocc1O + ClCl (chlorine) → Nc1c(O)coc1Cl + Cl (hydrogen chloride): chlorination of the aromatic ring | -1.205 | -1.188